# Computed geometry (gas phase, Å, at the energy minimum)

## N#CC/C=C/C(=O)C[SiH3], C6H9NOSi

Rotational constants (GHz): 2.179, 0.658, 0.544

18
N#CC/C=C/C(=O)C[SiH3] C6H9NOSi
H 1.42 -1.40 -1.85
H 2.81 0.53 -2.20
H -0.92 -0.64 -0.05
H 0.21 1.99 -2.41
H -1.55 -0.23 3.41
C -0.30 0.25 1.76
Si 1.51 -0.09 -2.52
H 1.38 -0.27 -3.98
H 0.23 1.09 2.18
C 0.22 1.23 -0.43
C -1.60 -1.83 2.08
C -0.40 0.18 0.43
C 0.12 1.03 -1.91
C -0.87 -0.74 2.73
H -0.83 0.56 -2.18
O 0.80 2.19 0.05
N -2.16 -2.68 1.54
H -0.08 -1.16 3.34

## CC(=O)/C=C(/C)[SiH3], C5H10OSi

Rotational constants (GHz): 3.399, 1.538, 1.087

17
CC(=O)/C=C(/C)[SiH3] C5H10OSi
H 1.98 -2.20 0.64
C -0.62 -0.39 0.18
H -1.32 -1.11 0.57
H 0.46 -2.30 1.56
H -3.15 0.86 0.13
H -2.89 1.64 -1.45
Si 1.94 0.77 -0.28
H -2.98 -0.14 -1.31
C -1.15 0.73 -0.62
H 1.77 2.11 0.30
O -0.40 1.58 -1.08
H 1.78 -1.25 2.09
C 0.71 -0.49 0.41
C 1.25 -1.63 1.22
H 3.24 0.25 0.21
H 2.01 0.77 -1.75
C -2.64 0.79 -0.83

## C=Cc1cc(SC)[nH]n1, C6H8N2S

Rotational constants (GHz): 3.519, 0.738, 0.663

17
C=Cc1cc(SC)[nH]n1 C6H8N2S
C -0.23 0.66 -0.96
C 1.33 -0.24 3.07
H -2.24 1.30 -0.87
H 0.47 -1.60 -2.68
S 0.02 0.77 -2.68
H -0.65 0.40 3.35
C 0.14 0.20 2.64
H 1.63 0.00 0.00
H 2.14 -0.45 2.39
H -1.27 -1.27 -2.88
N -1.43 0.86 0.94
C -0.20 0.44 1.25
C 0.60 0.30 0.08
N -1.43 0.98 -0.39
C -0.26 -0.95 -3.15
H -0.15 -1.00 -4.23
H 1.52 -0.40 4.12

## O=C[C@@H]1CC[C@@H]2C[C@@H]21, C7H10O

Rotational constants (GHz): 4.248, 1.547, 1.301

18
O=C[C@@H]1CC[C@@H]2C[C@@H]21 C7H10O
H 0.73 1.87 1.46
H 0.71 -1.86 -1.63
H -1.67 -1.54 -0.89
C 1.55 -0.66 0.05
H -1.09 1.37 -0.97
H -0.93 -2.28 0.54
C 0.44 -1.23 -0.80
O -0.35 3.28 0.52
C -0.90 -1.41 -0.12
C -0.43 0.98 -0.20
C 0.01 2.14 0.66
H -0.69 -0.15 1.63
H 1.42 -0.62 1.12
H -2.19 0.13 0.78
H 2.56 -0.87 -0.27
H 1.23 0.70 -1.69
C 0.74 0.25 -0.83
C -1.14 -0.10 0.64

## O=C[C@@H]1CC[C@H]2C[C@H]21, C7H10O

Rotational constants (GHz): 4.000, 1.736, 1.516

18
O=C[C@@H]1CC[C@H]2C[C@H]21 C7H10O
H 0.04 -1.18 1.91
H 1.42 1.37 0.82
C 0.89 -0.32 -0.57
H 0.37 0.35 2.84
O 0.52 0.66 -2.74
H -1.14 1.63 1.31
C 0.14 -0.10 1.89
C -1.49 -0.09 -0.10
C -0.45 -1.05 -0.70
C -0.74 0.69 0.96
C 1.18 0.58 -1.74
H -2.36 -0.62 0.30
H -0.67 -1.29 -1.74
H 2.09 1.21 -1.62
C 0.74 0.55 0.67
H 1.73 -1.01 -0.48
H -1.85 0.60 -0.87
H -0.42 -1.98 -0.14